# Geometry, computed (isolated molecules, Å, at the energy minimum)

34
C15H12N4O2S
C -2.7527 -0.1240 -0.1620
C -3.5705 -0.4939 1.0466
H 4.6569 -0.7749 -2.4264
C -4.6256 0.3019 1.4844
C -5.3745 -0.1218 2.5735
N 4.7320 1.7041 -0.1641
N -0.3924 0.4039 -0.5685
H 6.1813 3.1448 0.0431
S -0.5366 -1.5855 0.9655
H -2.6258 -0.6688 -2.2535
C 0.8500 -0.0631 -0.2552
C 5.8822 2.2797 -0.5328
C 5.0474 0.0941 -1.9201
N -3.2481 -1.6479 1.6356
C -1.2819 -0.3378 0.0399
C 6.2381 0.7004 -2.2863
O 3.1873 0.0282 -0.4370
H 7.5866 2.3237 -1.8321
C 2.0399 0.6298 -0.8314
H -3.6689 -2.9786 3.1427
H -5.5925 -1.6876 4.0426
C 6.6662 1.8194 -1.5801
N 0.9739 -1.1035 0.5350
H -4.2686 -0.7279 -1.5899
H -2.8777 0.9376 -0.3752
H -4.8467 1.2330 0.9821
C -3.9684 -2.0439 2.6872
C -5.0414 -1.3208 3.1899
H 6.8195 0.3093 -3.1085
C -3.2197 -0.9337 -1.3812
H -6.1988 0.4749 2.9371
C 4.3527 0.6526 -0.8565
O 1.9830 1.5745 -1.5626
H -3.1059 -1.9983 -1.1818

Structure: C[C@@H](c1ccccn1)c1nc(C(=O)Oc2ccccn2)ns1

23
C9H10N4
H -1.0313 -0.3604 2.6448
C -0.7150 0.5882 0.7305
H 3.5938 0.9722 1.8480
H -1.5997 -1.3153 1.2654
C 1.0419 -1.0544 -0.0967
N -2.2680 1.5096 -2.3048
H -2.6029 2.2131 -2.9363
N -1.7629 -0.3822 -1.3545
H -2.7323 -0.3376 -3.2614
C -1.5209 -0.3090 1.6738
C 3.3102 -0.7473 0.5903
H -2.5269 0.0861 1.8088
H -0.6585 1.5945 1.1409
H 0.2713 -1.5861 -0.6360
H 4.3505 -1.0374 0.6039
C -1.3868 0.6957 -0.6007
C 2.8870 0.3762 1.2849
N -1.6791 1.8670 -1.1410
C 0.7127 0.0938 0.6273
C -2.3084 0.1742 -2.4151
N 1.6188 0.7981 1.3121
H 2.6452 -2.3611 -0.6696
C 2.3614 -1.4777 -0.1149

Structure: C[C@@H](c1ccccn1)c1nc[nH]n1

26
C11H9F3N2S
C 1.4407 -1.2057 -0.2186
C -0.3454 0.4277 -2.2824
H -0.7262 -0.4388 -2.8202
C 1.0686 -3.4403 0.5409
H -0.8630 1.3167 -2.6408
H 3.0204 -2.5711 0.2789
H 2.3763 3.4886 0.4832
F -3.0472 1.9867 0.4921
C -0.5738 0.2424 -0.7805
C -0.0688 1.4325 -0.0129
H -1.6405 0.1349 -0.5939
F -2.2588 0.6056 1.9356
C 0.0555 -1.0480 -0.2933
C 1.9523 -2.4212 0.2078
C 1.4447 2.9451 0.5064
H 2.0900 -0.3842 -0.4850
S 0.1958 3.3966 1.5852
H 0.7156 0.5383 -2.4971
C -0.7513 2.1135 0.9598
N -0.8005 -2.0247 0.0199
H -1.0127 -3.9606 0.6723
C -0.2913 -3.1919 0.4262
C -2.1313 1.8448 1.4585
N 1.1899 1.9254 -0.2630
H 1.4199 -4.4038 0.8791
F -2.4590 2.6916 2.4419

Structure: C[C@@H](c1ccccn1)c1ncsc1C(F)(F)F

34
C12H17N5
C -0.8813 0.3234 1.4307
C 0.9345 -1.0801 -3.6433
H -2.8840 2.1637 1.2627
C -0.2251 -1.2552 3.5601
H -2.0282 -1.3406 0.6997
H 1.6064 2.3581 -1.0525
N -0.0824 0.8297 2.3737
H 0.0670 -1.8414 4.4190
H -2.9282 2.3150 -0.5049
N -1.2944 -0.4976 -2.9030
H -3.3488 0.7862 0.2494
H 0.8801 0.4867 4.1582
H 1.5945 1.5929 0.5546
C 2.1383 -0.8822 -0.3665
C -1.3925 -0.9761 1.4957
H 0.4785 -1.0256 -4.6259
N -1.8545 0.1262 -1.8991
C 0.2302 0.0453 3.4133
N 0.0275 -0.4743 -2.6980
C -0.8953 0.5429 -1.0318
C -2.6909 1.6496 0.3224
H -1.4387 -2.7853 2.6499
C 1.9927 1.5292 -0.4633
N 1.6668 0.2723 -1.1281
C -1.0602 -1.7754 2.5755
H 1.8696 -0.5283 -3.6202
H 1.9190 -1.7979 -0.9125
H 1.1215 -2.1212 -3.3869
C 0.3336 0.1551 -1.5365
H 3.2176 -0.8037 -0.2436
H 3.0774 1.6165 -0.4148
H 1.6734 -0.9445 0.6249
C -1.2238 1.2246 0.2637
H -0.6005 2.1117 0.3772

Structure: C[C@@H](c1ccccn1)c1nnn(C)c1N(C)C